## Enthalpies of isomers of C6H8O4, calculated (gas phase, 298.15 K, ±0.8 kJ/mol)

isomer: relative enthalpy (kJ/mol)
C=CO[C@H](/C=C\O)C(=O)O: 0.0
C=CO[C@H](/C=C/O)C(=O)O: 18.3